Binding of pairs of molecules, calculated (gas phase, best geometry found, against the relaxed molecules far apart, ±0.004 eV)

pair: binding energy (eV), closest contact
N=CCCCO with CO: 0.288, O···H 1.86 Å
CC#CB(O)O with C=O: 0.297, H···O 1.86 Å
O=[N+]([O-])CCF with O=c1cccc[nH]1: 0.500, O···H 1.95 Å